Reaction energies (calculated, gas phase, 298.15 K, ±3 kJ/mol):

{"reaction": "CSN1CC(C(N)=O)CC1=O + O (water) ⇌ CSN1CC(C(=O)O)CC1=O + N (ammonia)", "heat_of_reaction_kj_per_mol": 7}